**Heats of reaction (calculated, isolated molecules, 298.15 K, from a machine-learned potential, ±3 kJ/mol)**

reaction	type	heat of reaction (kJ/mol)	ΔG (kJ/mol)
COC(CC#N)=NCO + methane, C -> hydrogen cyanide, C#N + CCC(=NCO)OC	exchange of groups with methane	27.6	25.9
COC(CC#N)=NCO + water, O -> COC(CC(N)=O)=NCO	addition of water to the C≡N bond	-93.1	-41.3
COC(CC#N)=NCO + chlorine, ClCl -> COC(CC#N)=NC(O)Cl + hydrogen chloride, Cl	chlorination of a saturated carbon	-144.1	-140.8
COC(CC#N)=NCO + methane, C -> CCC#N + COC=NCO	exchange of groups with methane	12.5	2.5
COC(CC#N)=NCO -> COC(CC#N)=NC=O + hydrogen, [H][H]	loss of hydrogen from the alcohol	43.5	7.2
COC(CC#N)=NCO + chlorine, ClCl -> COC(=NCO)C(Cl)C#N + hydrogen chloride, Cl	chlorination of a saturated carbon	-85.6	-83.1
COC(CC#N)=NCO + hydrogen, [H][H] -> COC(CC#N)NCO	hydrogenation of the C=N bond	-77.4	-40.6
OCC(CO)Oc1ccccc1 + chlorine, ClCl -> OCC(CO)Oc1ccccc1Cl + hydrogen chloride, Cl	chlorination of the aromatic ring	-123.2	-119.3
OCC(CO)Oc1ccccc1 -> C=C(CO)Oc1ccccc1 + water, O	loss of water	28.1	-19.7
OCC(CO)Oc1ccccc1 + methane, C -> ethanol, CCO + OCCOc1ccccc1	exchange of groups with methane	19.9	9.4
OCC(CO)Oc1ccccc1 + methane, C -> CC(CO)Oc1ccccc1 + methanol, CO	exchange of groups with methane	17.7	9.4
OCC(CO)Oc1ccccc1 + nitric acid, O[N+](=O)[O-] -> O=[N+]([O-])c1cccc(OC(CO)CO)c1 + water, O	nitration of the aromatic ring with nitric acid	-125.1	-118.4
OCC(CO)Oc1ccccc1 + chlorine, ClCl -> OCC(CO)Oc1ccc(Cl)cc1 + hydrogen chloride, Cl	chlorination of the aromatic ring	-122.3	-119.7
OCC(CO)Oc1ccccc1 + nitric acid, O[N+](=O)[O-] -> O=[N+]([O-])c1ccc(OC(CO)CO)cc1 + water, O	nitration of the aromatic ring with nitric acid	-130.2	-124.5
OCC(CO)Oc1ccccc1 + chlorine, ClCl -> OCC(Oc1ccccc1)C(O)Cl + hydrogen chloride, Cl	chlorination of a saturated carbon	-139.3	-135.1
CC(=O)OCCCCCC(C)(C)C + methane, C -> CCCC(C)(C)C + CCCOC(C)=O	exchange of groups with methane	11.8	-0.7
CC(=O)OCCCCCC(C)(C)C + methane, C -> CCC(C)(C)C + CCCCOC(C)=O	exchange of groups with methane	11.7	-0.4
CC(=O)OCCCCCC(C)(C)C + water, O -> acetic acid, CC(=O)O + CC(C)(C)CCCCCO	hydrolysis of the C(=O)-O bond	19.7	11.8
CC(=O)OCCCCCC(C)(C)C + chlorine, ClCl -> CC(=O)OCCCCCC(C)(C)CCl + hydrogen chloride, Cl	chlorination of a saturated carbon	-118.8	-115.4
CC(=O)OCCCCCC(C)(C)C + chlorine, ClCl -> CC(C)(C)CCCCCOC(=O)CCl + hydrogen chloride, Cl	chlorination of a saturated carbon	-96.2	-91.3
CC(=O)Nc1cc([N+](=O)[O-])ccc1O + nitric acid, O[N+](=O)[O-] -> CC(=O)Nc1cc([N+](=O)[O-])cc([N+](=O)[O-])c1O + water, O	nitration of the aromatic ring with nitric acid	-118.3	-112.6
CC(=O)Nc1cc([N+](=O)[O-])ccc1O + chlorine, ClCl -> CC(=O)Nc1c(O)ccc([N+](=O)[O-])c1Cl + hydrogen chloride, Cl	chlorination of the aromatic ring	-92.4	-89.5
CC(=O)Nc1cc([N+](=O)[O-])ccc1O + chlorine, ClCl -> O=C(CCl)Nc1cc([N+](=O)[O-])ccc1O + hydrogen chloride, Cl	chlorination of a saturated carbon	-108.0	-102.8
CC(=O)Nc1cc([N+](=O)[O-])ccc1O + methane, C -> ethane, CC + O=CNc1cc([N+](=O)[O-])ccc1O	exchange of groups with methane	44.0	42.9
CC(=O)Nc1cc([N+](=O)[O-])ccc1O + 3 hydrogen, [H][H] -> CC(=O)Nc1cc(N)ccc1O + 2 water, O	reduction of the nitro group with hydrogen	-445.8	-433.0
CC(=O)Nc1cc([N+](=O)[O-])ccc1O + chlorine, ClCl -> CC(=O)Nc1cc([N+](=O)[O-])cc(Cl)c1O + hydrogen chloride, Cl	chlorination of the aromatic ring	-109.5	-109.5
CC(=O)Nc1cc([N+](=O)[O-])ccc1O + water, O -> acetic acid, CC(=O)O + Nc1cc([N+](=O)[O-])ccc1O	hydrolysis of the C(=O)-N bond	17.3	8.7
CC(=O)Nc1cc([N+](=O)[O-])ccc1O + nitric acid, O[N+](=O)[O-] -> CC(=O)Nc1cc([N+](=O)[O-])c([N+](=O)[O-])cc1O + water, O	nitration of the aromatic ring with nitric acid	-77.0	-70.9
COC1CC2(OC(F)(F)F)CCCC2N1 + chlorine, ClCl -> COC1NC2CCCC2(OC(F)(F)F)C1Cl + hydrogen chloride, Cl	chlorination of a saturated carbon	-110.1	-106.0
COC1CC2(OC(F)(F)F)CCCC2N1 + chlorine, ClCl -> COC1CC2(OC(F)(F)F)CCCC2(Cl)N1 + hydrogen chloride, Cl	chlorination of a saturated carbon	-136.8	-134.8
O=CC([SiH3])C=CC1CO1 + methane, C -> formaldehyde, C=O + CC([SiH3])C=CC1CO1	exchange of groups with methane	52.5	49.0
O=CC([SiH3])C=CC1CO1 + water, O -> O=CC([SiH3])C=CC(O)CO	opening of the epoxide with water	-90.6	-45.7
O=CC([SiH3])C=CC1CO1 + chlorine, ClCl -> O=CC([SiH3])(Cl)C=CC1CO1 + hydrogen chloride, Cl	chlorination of a saturated carbon	-108.8	-106.0
O=CC([SiH3])C=CC1CO1 + methane, C -> acetaldehyde, CC=O + [SiH3]CC=CC1CO1	exchange of groups with methane	12.5	3.2
O=CC([SiH3])C=CC1CO1 + hydrogen, [H][H] -> O=CC([SiH3])CCC1CO1	hydrogenation of the C=C bond	-119.4	-80.5
O=CC([SiH3])C=CC1CO1 + chlorine, ClCl -> O=CC([SiH3])C=CC1OC1Cl + hydrogen chloride, Cl	chlorination of a saturated carbon	-128.4	-125.2
O=CC([SiH3])C=CC1CO1 + methanol, CO -> COC(O)C([SiH3])C=CC1CO1	addition of methanol to the carbonyl group	-41.5	11.7
O=CC([SiH3])C=CC1CO1 + hydrogen chloride, Cl -> O=CC([SiH3])CC(Cl)C1CO1	addition of hydrogen chloride to the C=C bond	-60.0	-13.0
NCC1CCC1N + methane, C -> CC1CCC1N + methylamine, CN	exchange of groups with methane	21.6	12.4
NCC1CCC1N + chlorine, ClCl -> NCC1CC(Cl)C1N + hydrogen chloride, Cl	chlorination of a saturated carbon	-136.1	-135.3
NCC1CCC1N + hydrogen, [H][H] -> NCCCCCN	opening of the four-membered ring with hydrogen	-118.2	-90.2
NCC1CCC1N + chlorine, ClCl -> NCC1C(N)CC1Cl + hydrogen chloride, Cl	chlorination of a saturated carbon	-133.2	-132.4
NCC1CCC1N + hydrogen, [H][H] -> CC(N)C(C)CN	opening of the four-membered ring with hydrogen	-136.1	-103.9
O=C(O)c1ccc(F)cc1 + nitric acid, O[N+](=O)[O-] -> O=C(O)c1ccc(F)c([N+](=O)[O-])c1 + water, O	nitration of the aromatic ring with nitric acid	-91.4	-85.9
O=C(O)c1ccc(F)cc1 + chlorine, ClCl -> O=C(O)c1ccc(F)c(Cl)c1 + hydrogen chloride, Cl	chlorination of the aromatic ring	-108.9	-106.7
O=C(O)c1ccc(F)cc1 + methanol, CO -> COC(=O)c1ccc(F)cc1 + water, O	esterification with methanol	-20.8	-16.0
O=C(O)c1ccc(F)cc1 + methane, C -> Cc1ccc(F)cc1 + formic acid, O=CO	exchange of groups with methane	43.3	31.9
O=C(O)c1ccc(F)cc1 + methylamine, CN -> CNC(=O)c1ccc(F)cc1 + water, O	condensation of the acid with methylamine	-22.5	-20.1
O=C(O)c1ccc(F)cc1 -> fluorobenzene, Fc1ccccc1 + carbon dioxide, O=C=O	loss of carbon dioxide	-16.5	-59.3
O=C(O)c1ccc(F)cc1 + chlorine, ClCl -> O=C(O)c1ccc(F)cc1Cl + hydrogen chloride, Cl	chlorination of the aromatic ring	-96.2	-93.5
O=C(O)c1ccc(F)cc1 + nitric acid, O[N+](=O)[O-] -> O=C(O)c1ccc(F)cc1[N+](=O)[O-] + water, O	nitration of the aromatic ring with nitric acid	-87.0	-80.7